Computed conformers (isolated molecules, atoms numbered as in the SMILES, hydrogens last, ±0.4 kJ/mol):

O=[N+]([O-])[C@@H]1CC[C@H](NS(=O)(=O)c2ncno2)OCN1

| conformer | shape | energy above the lowest (kJ/mol) |
| --- | --- | --- |
| 1 | O1-N2-C4-C5 -94°; C6-C7-N8-S9 50°; C7-N8-S9-O10 -54°; N8-S9-C12-N13 16° | 0.00 |
| 2 | O1-N2-C4-C5 84°; C6-C7-N8-S9 48°; C7-N8-S9-O10 -51°; N8-S9-C12-N13 -5° | 0.14 |
| 3 | O1-N2-C4-C5 84°; C6-C7-N8-S9 48°; C7-N8-S9-O10 -53°; N8-S9-C12-N13 -44° | 1.00 |
| 4 | O1-N2-C4-C5 87°; C6-C7-N8-S9 79°; C7-N8-S9-O10 138°; N8-S9-C12-N13 15° | 4.77 |
| 5 | O1-N2-C4-C5 91°; C6-C7-N8-S9 90°; C7-N8-S9-O10 -178°; N8-S9-C12-N13 7° | 8.83 |

O=[N+]([O-])[C@@H]1CC[C@@](O)(/C=N/OB(O)O)C1

| conformer | shape | energy above the lowest (kJ/mol) |
| --- | --- | --- |
| 1 | O1-N2-C4-C5 47°; C6-C7-O8-H21 -177°; C6-C7-C9-N10 111°; C9-N10-O11-B12 -179°; N10-O11-B12-O13 0°; hydrogen bond O13-H···N10 2.19 Å | 0.00 |
| 2 | O1-N2-C4-C5 64°; C6-C7-O8-H21 62°; C6-C7-C9-N10 -2°; C9-N10-O11-B12 178°; N10-O11-B12-O13 -1°; hydrogen bond O13-H···N10 2.17 Å | 4.26 |
| 3 | O1-N2-C4-C5 60°; C6-C7-O8-H21 -55°; C6-C7-C9-N10 93°; C9-N10-O11-B12 173°; N10-O11-B12-O13 -4° | 4.68 |
| 4 | O1-N2-C4-C5 67°; C6-C7-O8-H21 -85°; C6-C7-C9-N10 87°; C9-N10-O11-B12 -179°; N10-O11-B12-O13 179°; hydrogen bond O8-H···O1 1.97 Å | 14.96 |

O=[N+]([O-])[C@@H]1CC[C@@](O)(/C=N\OB(O)O)C1

| conformer | shape | energy above the lowest (kJ/mol) |
| --- | --- | --- |
| 1 | O1-N2-C4-C5 51°; C6-C7-O8-H21 177°; C6-C7-C9-N10 -175°; C9-N10-O11-B12 179°; N10-O11-B12-O13 -179°; hydrogen bond O8-H···O11 2.02 Å; hydrogen bond O14-H···N10 2.16 Å | 0.00 |
| 2 | O1-N2-C4-C5 142°; C6-C7-O8-H21 -176°; C6-C7-C9-N10 -174°; C9-N10-O11-B12 -178°; N10-O11-B12-O13 -1°; hydrogen bond O8-H···O11 2.05 Å; hydrogen bond O13-H···N10 2.16 Å | 0.35 |
| 3 | O1-N2-C4-C5 58°; C6-C7-O8-H21 55°; C6-C7-C9-N10 64°; C9-N10-O11-B12 -180°; N10-O11-B12-O13 1°; hydrogen bond O13-H···N10 2.15 Å | 9.50 |
| 4 | O1-N2-C4-C5 45°; C6-C7-O8-H21 72°; C6-C7-C9-N10 -76°; C9-N10-O11-B12 -179°; N10-O11-B12-O13 -2°; hydrogen bond O8-H···O11 1.99 Å | 30.28 |

O=[N+]([O-])[C@@H]1CC[C@](O)(/C=N/OB(O)O)C1

| conformer | shape | energy above the lowest (kJ/mol) |
| --- | --- | --- |
| 1 | O1-N2-C4-C5 54°; C6-C7-O8-H21 -129°; C6-C7-C9-N10 124°; C9-N10-O11-B12 180°; N10-O11-B12-O13 -1°; hydrogen bond O8-H···N10 2.07 Å | 0.00 |
| 2 | O1-N2-C4-C5 56°; C6-C7-O8-H21 174°; C6-C7-C9-N10 -120°; C9-N10-O11-B12 179°; N10-O11-B12-O13 0°; hydrogen bond O13-H···N10 2.18 Å | 6.53 |
| 3 | O1-N2-C4-C5 -118°; C6-C7-O8-H21 -62°; C6-C7-C9-N10 4°; C9-N10-O11-B12 179°; N10-O11-B12-O13 179°; hydrogen bond O14-H···N10 2.18 Å | 6.58 |
| 4 | O1-N2-C4-C5 54°; C6-C7-O8-H21 -53°; C6-C7-C9-N10 -66°; C9-N10-O11-B12 180°; N10-O11-B12-O13 -180°; hydrogen bond O14-H···N10 2.19 Å | 12.43 |
| 5 | O1-N2-C4-C5 51°; C6-C7-O8-H21 175°; C6-C7-C9-N10 -121°; C9-N10-O11-B12 -179°; N10-O11-B12-O13 -1° | 30.10 |

O=[N+]([O-])[C@@H]1CC[C@](O)(/C=N\OB(O)O)C1

| conformer | shape | energy above the lowest (kJ/mol) |
| --- | --- | --- |
| 1 | O1-N2-C4-C5 65°; C6-C7-O8-H21 -70°; C6-C7-C9-N10 75°; C9-N10-O11-B12 -180°; N10-O11-B12-O13 0°; hydrogen bond O8-H···O11 1.99 Å; hydrogen bond O13-H···N10 2.16 Å | 0.00 |
| 2 | O1-N2-C4-C5 61°; C6-C7-O8-H21 -70°; C6-C7-C9-N10 75°; C9-N10-O11-B12 179°; N10-O11-B12-O13 180°; hydrogen bond O8-H···O11 1.99 Å; hydrogen bond O14-H···N10 2.16 Å | 0.08 |
| 3 | O1-N2-C4-C5 -122°; C6-C7-O8-H21 -75°; C6-C7-C9-N10 76°; C9-N10-O11-B12 179°; N10-O11-B12-O13 179°; hydrogen bond O8-H···O11 1.96 Å; hydrogen bond O14-H···N10 2.15 Å | 8.60 |
| 4 | O1-N2-C4-C5 55°; C6-C7-O8-H21 -178°; C6-C7-C9-N10 172°; C9-N10-O11-B12 177°; N10-O11-B12-O13 -3°; hydrogen bond O8-H···O11 1.98 Å | 30.33 |

O=[N+]([O-])[C@@H]1CC[C@@H](OC(F)(F)F)C1

| conformer | shape | energy above the lowest (kJ/mol) |
| --- | --- | --- |
| 1 | O1-N2-C4-C5 59°; C6-C7-O8-C9 -149°; C7-O8-C9-F10 63° | 0.00 |
| 2 | O1-N2-C4-C5 61°; C6-C7-O8-C9 -100°; C7-O8-C9-F10 176° | 0.31 |
| 3 | O1-N2-C4-C5 89°; C6-C7-O8-C9 -156°; C7-O8-C9-F10 64° | 1.04 |
| 4 | O1-N2-C4-C5 68°; C6-C7-O8-C9 -153°; C7-O8-C9-F10 -177° | 4.24 |